**Heats of reaction, computed (gas phase, 298.15 K, ±0.02 eV)**

| reaction | type | reaction enthalpy (eV) | ΔG (eV) |
| --- | --- | --- | --- |
| N#CCNC(=O)O + CO -> COC(=O)NCC#N + O | esterification with methanol | -0.201 | -0.152 |